## Computed conformers (isolated molecules, atoms numbered as in the SMILES, hydrogens last, ±0.4 kJ/mol)

### COC/C=C/c1cccc(NC(C)=O)c1

conformer	shape	relative energy (kJ/mol)
1	C1-O2-C3-C4 -180°; O2-C3-C4-C5 0°; C4-C5-C6-C7 -177°; C9-C10-N11-C12 -178°; C10-N11-C12-C13 177°	0.0
2	C1-O2-C3-C4 71°; O2-C3-C4-C5 -121°; C4-C5-C6-C7 -4°; C9-C10-N11-C12 -178°; C10-N11-C12-C13 178°	0.7
3	C1-O2-C3-C4 68°; O2-C3-C4-C5 -122°; C4-C5-C6-C7 17°; C9-C10-N11-C12 178°; C10-N11-C12-C13 -178°	0.7
4	C1-O2-C3-C4 70°; O2-C3-C4-C5 -124°; C4-C5-C6-C7 -167°; C9-C10-N11-C12 3°; C10-N11-C12-C13 177°	1.2
5	C1-O2-C3-C4 180°; O2-C3-C4-C5 0°; C4-C5-C6-C7 -6°; C9-C10-N11-C12 2°; C10-N11-C12-C13 177°	1.4

### COC/C=C\c1cccc(O)c1

conformer	shape	relative energy (kJ/mol)
1	C1-O2-C3-C4 -178°; O2-C3-C4-C5 -95°; C4-C5-C6-C7 -143°; C9-C10-O11-H23 -178°	0.0
2	C1-O2-C3-C4 -179°; O2-C3-C4-C5 -98°; C4-C5-C6-C7 39°; C9-C10-O11-H23 0°	2.2
3	C1-O2-C3-C4 73°; O2-C3-C4-C5 -140°; C4-C5-C6-C7 143°; C9-C10-O11-H23 0°	3.0
4	C1-O2-C3-C4 72°; O2-C3-C4-C5 -139°; C4-C5-C6-C7 -39°; C9-C10-O11-H23 -179°	3.0
5	C1-O2-C3-C4 72°; O2-C3-C4-C5 -140°; C4-C5-C6-C7 143°; C9-C10-O11-H23 180°	3.1

### COC/C=C\c1cccc(SC)c1

conformer	shape	relative energy (kJ/mol)
1	C1-O2-C3-C4 -174°; O2-C3-C4-C5 -97°; C4-C5-C6-C7 -142°; C9-C10-S11-C12 -178°	0.0
2	C1-O2-C3-C4 -64°; O2-C3-C4-C5 -88°; C4-C5-C6-C7 -147°; C9-C10-S11-C12 -179°	0.9
3	C1-O2-C3-C4 179°; O2-C3-C4-C5 -95°; C4-C5-C6-C7 -143°; C9-C10-S11-C12 0°	2.1
4	C1-O2-C3-C4 71°; O2-C3-C4-C5 -139°; C4-C5-C6-C7 142°; C9-C10-S11-C12 1°	4.5

### COc1cccc(/C=C/CC(C)C)c1

conformer	shape	relative energy (kJ/mol)
1	C1-O2-C3-C4 180°; C6-C7-C8-C9 -175°; C8-C9-C10-C11 118°; C9-C10-C11-C12 173°	0.0
2	C1-O2-C3-C4 0°; C6-C7-C8-C9 9°; C8-C9-C10-C11 -118°; C9-C10-C11-C12 -172°	0.4
3	C1-O2-C3-C4 -1°; C6-C7-C8-C9 18°; C8-C9-C10-C11 124°; C9-C10-C11-C12 173°	0.8
4	C1-O2-C3-C4 1°; C6-C7-C8-C9 -161°; C8-C9-C10-C11 -116°; C9-C10-C11-C12 -171°	1.1
5	C1-O2-C3-C4 0°; C6-C7-C8-C9 -158°; C8-C9-C10-C11 122°; C9-C10-C11-C12 -62°	1.2

### COc1cccc(/C=C\CC(C)C)c1

conformer	shape	relative energy (kJ/mol)
1	C1-O2-C3-C4 179°; C6-C7-C8-C9 142°; C8-C9-C10-C11 -135°; C9-C10-C11-C12 -173°	0.0
2	C1-O2-C3-C4 1°; C6-C7-C8-C9 141°; C8-C9-C10-C11 -135°; C9-C10-C11-C12 -173°	0.4
3	C1-O2-C3-C4 -180°; C6-C7-C8-C9 -40°; C8-C9-C10-C11 -135°; C9-C10-C11-C12 -173°	0.4
4	C1-O2-C3-C4 -179°; C6-C7-C8-C9 -43°; C8-C9-C10-C11 -131°; C9-C10-C11-C12 -174°	0.4
5	C1-O2-C3-C4 179°; C6-C7-C8-C9 -95°; C8-C9-C10-C11 -121°; C9-C10-C11-C12 -172°	4.3

### COc1cccc(/C=C/CC(F)(F)F)c1

conformer	shape	relative energy (kJ/mol)
1	C1-O2-C3-C4 -180°; C6-C7-C8-C9 -171°; C8-C9-C10-C11 119°; C9-C10-C11-F12 -62°	0.0
2	C1-O2-C3-C4 0°; C6-C7-C8-C9 -8°; C8-C9-C10-C11 -118°; C9-C10-C11-F12 -177°	0.6
3	C1-O2-C3-C4 -1°; C6-C7-C8-C9 8°; C8-C9-C10-C11 -119°; C9-C10-C11-F12 -59°	0.8
4	C1-O2-C3-C4 1°; C6-C7-C8-C9 -168°; C8-C9-C10-C11 -119°; C9-C10-C11-F12 62°	1.2
5	C1-O2-C3-C4 179°; C6-C7-C8-C9 -21°; C8-C9-C10-C11 114°; C9-C10-C11-F12 57°	1.7